## Conformers (calculated, isolated molecules, atoms numbered as in the SMILES, hydrogens last, ±0.004 eV)

### O=C(Nc1ccccc1)Nc1cnccn1

conformer: shape | relative energy (eV)
- 1: O1-C2-N3-C4 0°; C2-N3-C4-C5 0°; O1-C2-N10-C11 -180°; C2-N10-C11-C12 -180°; hydrogen bond N3-H···N16 1.90 Å | 0.000
- 2: O1-C2-N3-C4 178°; C2-N3-C4-C5 -127°; O1-C2-N10-C11 1°; C2-N10-C11-C12 8° | 0.152
- 3: O1-C2-N3-C4 1°; C2-N3-C4-C5 180°; O1-C2-N10-C11 0°; C2-N10-C11-C12 0° | 0.159
- 4: O1-C2-N3-C4 4°; C2-N3-C4-C5 -167°; O1-C2-N10-C11 -171°; C2-N10-C11-C12 32° | 0.282

### N#C/C=N/OC(=O)Cc1ccco1

- 1: C3-N4-O5-C6 -178°; N4-O5-C6-O7 0°; O5-C6-C8-C9 -41°; C6-C8-C9-C10 119° | 0.000
- 2: C3-N4-O5-C6 174°; N4-O5-C6-O7 171°; O5-C6-C8-C9 -67°; C6-C8-C9-C10 119° | 0.001
- 3: C3-N4-O5-C6 -178°; N4-O5-C6-O7 -2°; O5-C6-C8-C9 -69°; C6-C8-C9-C10 -91° | 0.008
- 4: C3-N4-O5-C6 -178°; N4-O5-C6-O7 -1°; O5-C6-C8-C9 -63°; C6-C8-C9-C10 -88° | 0.008
- 5: C3-N4-O5-C6 -179°; N4-O5-C6-O7 -3°; O5-C6-C8-C9 -61°; C6-C8-C9-C10 -85° | 0.009